Conformers of CC#CCC(=S)OCc1ccco1, calculated (gas phase, atoms numbered as in the SMILES, hydrogens last, ±0.004 eV)

conformer,shape,energy above the lowest (eV)
1,C3-C4-C5-S6 108°; C4-C5-O7-C8 174°; C5-O7-C8-C9 -85°; O7-C8-C9-C10 102°,0.000
2,C3-C4-C5-S6 -109°; C4-C5-O7-C8 -179°; C5-O7-C8-C9 -178°; O7-C8-C9-C10 -105°,0.004
3,C3-C4-C5-S6 106°; C4-C5-O7-C8 179°; C5-O7-C8-C9 178°; O7-C8-C9-C10 106°,0.005
4,C3-C4-C5-S6 -110°; C4-C5-O7-C8 -179°; C5-O7-C8-C9 -87°; O7-C8-C9-C10 101°,0.005
5,C3-C4-C5-S6 -121°; C4-C5-O7-C8 -179°; C5-O7-C8-C9 179°; O7-C8-C9-C10 105°,0.006